**Computed reaction enthalpies from bond strengths (isolated molecules, 298.15 K, bond dissociation enthalpies in kcal/mol, machine-learned potential, ±0.4 kcal/mol)**

O=Cc1cn[nH]c1 + hydrogen ([H][H]) -> formaldehyde (C=O) + c1cn[nH]c1; broken C-C in O=Cc1cn[nH]c1 106.5, H-H in hydrogen ([H][H]) 104.1; formed C-H in formaldehyde (C=O) 88.1, C-H in c1cn[nH]c1 120.7; ΔH 210.6 - 208.8 = 1.8 kcal/mol

O=Cc1cn[nH]n1 + hydrogen ([H][H]) -> formaldehyde (C=O) + c1cn[nH]n1; broken C-C in O=Cc1cn[nH]n1 104.7, H-H in hydrogen ([H][H]) 104.1; formed C-H in formaldehyde (C=O) 88.1, C-H in c1cn[nH]n1 120.0; ΔH 208.8 - 208.1 = 0.7 kcal/mol